Electron affinities of radicals, calculated (isolated molecules, 298.15 K, from a machine-learned potential, ±0.02 eV)

| radical | anion | electron affinity (eV) |
| --- | --- | --- |
| COC(=O)COP([O])(=O)O | COC(=O)COP(=O)([O-])O | 4.421 |
| [CH2]S(=O)(=O)C=CCCc1ccccc1 | [CH2-]S(=O)(=O)C=CCCc1ccccc1 | 2.272 |